Electron affinities of radicals, computed (isolated molecules, 298.15 K, from a machine-learned potential, ±0.5 kcal/mol):

radical: anion; electron affinity (kcal/mol)
N#C[CH]Nc1cccc(O)c1: N#C[CH-]Nc1cccc(O)c1; 34.9
CCNC(=O)[CH]OC(C)=O: CCNC(=O)[CH-]OC(C)=O; 35.7
N#CC[N]c1cccc(O)c1: N#CC[N-]c1cccc(O)c1; 53.1
[CH2]C(=O)OCC(=O)NCC: [CH2-]C(=O)OCC(=O)NCC; 54.4
N#CCNc1cccc([O])c1: N#CCNc1cccc([O-])c1; 58.3
C#CC1=C[N]c2cc(-c3ccccc3)ccc21: C#Cc1c[n-]c2cc(-c3ccccc3)ccc12; 64.0
[C]#Cc1c[nH]c2cc(-c3ccccc3)ccc12: [C-]#Cc1c[nH]c2cc(-c3ccccc3)ccc12; 65.1
CC[N]C(=O)COC(C)=O: CC[N-]C(=O)COC(C)=O; 67.7
[C]#Cc1nccc(F)n1: [C-]#Cc1nccc(F)n1; 85.5